Electron affinities of radicals (computed, gas phase, 298.15 K, from a machine-learned potential, ±0.02 eV)

radical	anion	electron affinity (eV)
[CH2]C(=O)OCC=[N+]=[N-]	[CH2-]C(=O)OCC=[N+]=[N-]	1.967
COC1CC(SC)CCC1[S]	COC1CC(SC)CCC1[S-]	2.371
CC(C)(C)CC([O])CC(N)=O	CC(C)(C)CC([O-])CC(N)=O	2.937
CC(C)(C)CC(O)[CH]C(N)=O	CC(C)(C)CC(O)[CH-]C(N)=O	1.952
CC(C)(C)CC(O)CC([NH])=O	CC(C)(C)CC(O)CC([NH-])=O	3.391
CC(C)(C)C1C[C](C(=O)O)CO1	CC(C)(C)C1C[C-](C(=O)O)CO1	1.757
CC(C)(C)C1CC(C([O])=O)CO1	CC(C)(C)C1CC(C(=O)[O-])CO1	3.587